# Reaction energies, computed (isolated molecules, 298.15 K, ±0.5 kcal/mol)

reaction                                        reaction enthalpy (kcal/mol)  Gibbs energy of reaction (kcal/mol)
C=CPCCCO + hydrogen bromide (Br) = CC(Br)PCCCO  -18.0                         -7.5
C=CPCCCO + hydrogen ([H][H]) = CCPCCCO          -30.2                         -21.9